## Electron affinities of radicals, computed (gas phase, 298.15 K, ±2 kJ/mol)

radical	anion	electron affinity (kJ/mol)
O=C[C]1CN1Cc1ccccc1	O=C[C-]1CN1Cc1ccccc1	169.5
[O]Nc1[nH]nnc1Cl	[O-]Nc1[nH]nnc1Cl	180.0
O[N]c1[nH]nnc1Cl	O[N-]c1[nH]nnc1Cl	192.5
[O]c1cnco1	[O-]c1cnco1	209.0
CS[CH]C(=O)C=CC[N+](=O)[O-]	CS[CH-]C(=O)C=CC[N+](=O)[O-]	238.2
ONC1=C(Cl)N=N[N]1	ONc1[n-]nnc1Cl	311.5
COC(=O)c1cccc(C(=O)[N]CC(F)(F)F)c1	COC(=O)c1cccc(C(=O)[N-]CC(F)(F)F)c1	350.4
[C]#CCC=CP(=O)(O)O	[C-]#CCC=CP(=O)(O)O	359.7
C#CCC=CP([O])(=O)O	C#CCC=CP(=O)([O-])O	416.6